Effects of one substituent, computed (gas phase, 298.15 K, ±1.8 to 4 kJ/mol):

**Addition of hydrogen cyanide to the carbonyl group with C#N**

| substituent | molecule | product | reaction enthalpy (kJ/mol) |
| --- | --- | --- | --- |
| methoxymethyl | COCC(O)C(=O)CC#N | COCC(O)C(O)(C#N)CC#N | -58.1 |
| nitro | N#CCC(=O)C(O)[N+](=O)[O-] | N#CCC(O)(C#N)C(O)[N+](=O)[O-] | -53.4 |
| 4-nitrophenyl | N#CCC(=O)C(O)c1ccc([N+](=O)[O-])cc1 | N#CCC(O)(C#N)C(O)c1ccc([N+](=O)[O-])cc1 | -48.7 |
| carboxy | N#CCC(=O)C(O)C(=O)O | N#CCC(O)(C#N)C(O)C(=O)O | -47.3 |
| H | N#CCC(=O)CO | N#CCC(O)(C#N)CO | -47.1 |
| isopropyl | CC(C)C(O)C(=O)CC#N | CC(C)C(O)C(O)(C#N)CC#N | -44.2 |

**Bond dissociation enthalpy**

| substituent | molecule | product | bond dissociation enthalpy (kJ/mol) |
| --- | --- | --- | --- |
| tert-butyl | CC(C)(C)c1cccc(C(=O)OCC(=O)O)c1 | CC(C)(C)c1[c]ccc(C(=O)OCC(=O)O)c1 + [H] | 466.3 |
| isopropyl | CC(C)c1cccc(C(=O)OCC(=O)O)c1 | CC(C)c1[c]ccc(C(=O)OCC(=O)O)c1 + [H] | 469.2 |
| cyclopropyl | O=C(O)COC(=O)c1cccc(C2CC2)c1 | O=C(O)COC(=O)c1cc[c]c(C2CC2)c1 + [H] | 469.7 |
| acetyl | CC(=O)c1cccc(C(=O)OCC(=O)O)c1 | CC(=O)c1[c]ccc(C(=O)OCC(=O)O)c1 + [H] | 470.9 |
| methyl | Cc1cccc(C(=O)OCC(=O)O)c1 | Cc1[c]ccc(C(=O)OCC(=O)O)c1 + [H] | 471.3 |
| ethyl | CCc1cccc(C(=O)OCC(=O)O)c1 | CCc1[c]ccc(C(=O)OCC(=O)O)c1 + [H] | 471.4 |
| H | O=C(O)COC(=O)c1ccccc1 | O=C(O)COC(=O)c1cc[c]cc1 + [H] | 472.1 |
| amino | Nc1cccc(C(=O)OCC(=O)O)c1 | Nc1[c]ccc(C(=O)OCC(=O)O)c1 + [H] | 474.0 |
| methylthio | CSc1cccc(C(=O)OCC(=O)O)c1 | CSc1[c]ccc(C(=O)OCC(=O)O)c1 + [H] | 474.4 |
| acetamido | CC(=O)Nc1cccc(C(=O)OCC(=O)O)c1 | CC(=O)Nc1[c]ccc(C(=O)OCC(=O)O)c1 + [H] | 474.5 |
| methoxy | COc1cccc(C(=O)OCC(=O)O)c1 | COc1[c]ccc(C(=O)OCC(=O)O)c1 + [H] | 474.7 |
| mercapto | O=C(O)COC(=O)c1cccc(S)c1 | O=C(O)COC(=O)c1cc[c]c(S)c1 + [H] | 474.8 |
| acetoxy | CC(=O)Oc1cccc(C(=O)OCC(=O)O)c1 | CC(=O)Oc1[c]ccc(C(=O)OCC(=O)O)c1 + [H] | 475.9 |
| formyl | O=Cc1cccc(C(=O)OCC(=O)O)c1 | O=Cc1[c]ccc(C(=O)OCC(=O)O)c1 + [H] | 476.2 |
| methoxycarbonyl | COC(=O)c1cccc(C(=O)OCC(=O)O)c1 | COC(=O)c1[c]ccc(C(=O)OCC(=O)O)c1 + [H] | 476.8 |
| trifluoromethyl | O=C(O)COC(=O)c1cccc(C(F)(F)F)c1 | O=C(O)COC(=O)c1cc[c]c(C(F)(F)F)c1 + [H] | 477.4 |
| ethynyl | C#Cc1cccc(C(=O)OCC(=O)O)c1 | C#Cc1[c]ccc(C(=O)OCC(=O)O)c1 + [H] | 477.6 |
| bromo | O=C(O)COC(=O)c1cccc(Br)c1 | O=C(O)COC(=O)c1cc[c]c(Br)c1 + [H] | 477.8 |
| chloro | O=C(O)COC(=O)c1cccc(Cl)c1 | O=C(O)COC(=O)c1cc[c]c(Cl)c1 + [H] | 479.6 |
| nitro | O=C(O)COC(=O)c1cccc([N+](=O)[O-])c1 | O=C(O)COC(=O)c1cc[c]c([N+](=O)[O-])c1 + [H] | 484.3 |

| substituent | molecule | product | bond dissociation enthalpy (kJ/mol) |
| --- | --- | --- | --- |
| 4-aminophenyl | Nc1ccc(NC(=S)NS)cc1 | [NH]c1ccc(N)cc1 + S=[C]NS | 313.7 |
| 4-cyanophenyl | N#Cc1ccc(NC(=S)NS)cc1 | N#Cc1ccc([NH])cc1 + S=[C]NS | 328.2 |
| 4-nitrophenyl | O=[N+]([O-])c1ccc(NC(=S)NS)cc1 | [NH]c1ccc([N+](=O)[O-])cc1 + S=[C]NS | 330.6 |
| aminomethyl | NCNC(=S)NS | [NH]CN + S=[C]NS | 396.1 |
| H | NC(=S)NS | [NH2] + S=[C]NS | 399.4 |
| silyl | [SiH3]NC(=S)NS | [NH][SiH3] + S=[C]NS | 430.1 |